# Bond strengths, computed (gas phase, 298.15 K, machine-learned potential, ±0.02 eV)

## CC(C)(C)c1nc([N+](=O)[O-])c[nH]1

bond	radicals formed	bond dissociation enthalpy (eV)
C-H	CC(C)(C)c1nc([N+](=O)[O-])[c][nH]1 + hydrogen atom ([H])	5.318
C-C	tert-butyl radical (C[C](C)C) + O=[N+]([O-])c1c[nH][c]n1	4.724
C-H	[CH2]C(C)(C)c1nc([N+](=O)[O-])c[nH]1 + hydrogen atom ([H])	4.421
N-H	CC(C)(C)C1=NC([N+](=O)[O-])=C[N]1 + hydrogen atom ([H])	4.235
C-N	CC(C)(C)c1n[c]c[nH]1 + O=[N+][O-]	3.352
C-C	methyl radical ([CH3]) + C[C](C)c1nc([N+](=O)[O-])c[nH]1	3.302

## CC(C)(C)c1ncc[nH]1

bond	radicals formed	bond dissociation enthalpy (eV)
C-H	CC(C)(C)c1nc[c][nH]1 + hydrogen atom ([H])	5.200
C-H	CC(C)(C)c1n[c]c[nH]1 + hydrogen atom ([H])	5.089
C-C	tert-butyl radical (C[C](C)C) + [c]1ncc[nH]1	4.600
C-H	[CH2]C(C)(C)c1ncc[nH]1 + hydrogen atom ([H])	4.403
N-H	CC(C)(C)C1=NC=C[N]1 + hydrogen atom ([H])	4.036
C-C	methyl radical ([CH3]) + C[C](C)c1ncc[nH]1	3.271

## CC(C)c1c[nH]c(-c2ccccc2)n1

bond	radicals formed	bond dissociation enthalpy (eV)
C-C	CC(C)c1c[nH][c]n1 + phenyl radical ([c]1ccccc1)	5.395
C-H	CC(C)c1[c][nH]c(-c2ccccc2)n1 + hydrogen atom ([H])	5.202
C-H	CC(C)c1c[nH]c(-c2cc[c]cc2)n1 + hydrogen atom ([H])	4.899
C-H	CC(C)c1c[nH]c(-c2c[c]ccc2)n1 + hydrogen atom ([H])	4.885
C-H	CC(C)c1c[nH]c(-c2[c]cccc2)n1 + hydrogen atom ([H])	4.825
C-C	isopropyl radical (C[CH]C) + [c]1c[nH]c(-c2ccccc2)n1	4.670
C-H	[CH2]C(C)c1c[nH]c(-c2ccccc2)n1 + hydrogen atom ([H])	4.419
N-H	CC(C)C1=C[N]C(c2ccccc2)=N1 + hydrogen atom ([H])	3.778
C-H	C[C](C)c1c[nH]c(-c2ccccc2)n1 + hydrogen atom ([H])	3.760
C-C	methyl radical ([CH3]) + C[CH]c1c[nH]c(-c2ccccc2)n1	3.384

## CC(C)c1c[nH]c(C#N)n1

bond	radicals formed	bond dissociation enthalpy (eV)
C-C	CC(C)c1c[nH][c]n1 + [C]#N	5.848
C-H	CC(C)c1[c][nH]c(C#N)n1 + hydrogen atom ([H])	5.236
C-C	isopropyl radical (C[CH]C) + N#Cc1n[c]c[nH]1	4.714
C-H	[CH2]C(C)c1c[nH]c(C#N)n1 + hydrogen atom ([H])	4.450
N-H	CC(C)C1=C[N]C(C#N)=N1 + hydrogen atom ([H])	4.081
C-H	C[C](C)c1c[nH]c(C#N)n1 + hydrogen atom ([H])	3.782
C-C	methyl radical ([CH3]) + C[CH]c1c[nH]c(C#N)n1	3.415

## CC(C)c1c[nH]c(C(C)(C)C)n1

bond	radicals formed	bond dissociation enthalpy (eV)
C-H	CC(C)c1[c][nH]c(C(C)(C)C)n1 + hydrogen atom ([H])	5.207
C-C	isopropyl radical (C[CH]C) + CC(C)(C)c1n[c]c[nH]1	4.671
C-C	CC(C)c1c[nH][c]n1 + tert-butyl radical (C[C](C)C)	4.598
C-H	[CH2]C(C)c1c[nH]c(C(C)(C)C)n1 + hydrogen atom ([H])	4.443
C-H	[CH2]C(C)(C)c1nc(C(C)C)c[nH]1 + hydrogen atom ([H])	4.415
N-H	CC(C)C1=C[N]C(C(C)(C)C)=N1 + hydrogen atom ([H])	3.959
C-H	C[C](C)c1c[nH]c(C(C)(C)C)n1 + hydrogen atom ([H])	3.763
C-C	methyl radical ([CH3]) + C[CH]c1c[nH]c(C(C)(C)C)n1	3.378
C-C	C[C](C)c1nc(C(C)C)c[nH]1 + methyl radical ([CH3])	3.273

## CC(C)c1c[nH]c(C(N)=O)n1

bond	radicals formed	bond dissociation enthalpy (eV)
C-H	CC(C)c1[c][nH]c(C(N)=O)n1 + hydrogen atom ([H])	5.221
N-H	CC(C)c1c[nH]c(C([NH])=O)n1 + hydrogen atom ([H])	5.027
C-C	CC(C)c1c[nH][c]n1 + N[C]=O	4.833
C-C	isopropyl radical (C[CH]C) + NC(=O)c1n[c]c[nH]1	4.682
C-N	CC(C)c1c[nH]c([C]=O)n1 + amino radical ([NH2])	4.572
C-H	[CH2]C(C)c1c[nH]c(C(N)=O)n1 + hydrogen atom ([H])	4.422
N-H	CC(C)C1=C[N]C(C(N)=O)=N1 + hydrogen atom ([H])	4.349
C-H	C[C](C)c1c[nH]c(C(N)=O)n1 + hydrogen atom ([H])	3.777
C-C	methyl radical ([CH3]) + C[CH]c1c[nH]c(C(N)=O)n1	3.405

## CC(C)c1c[nH]c(C2CC2)n1

bond	radicals formed	bond dissociation enthalpy (eV)
C-H	CC(C)c1[c][nH]c(C2CC2)n1 + hydrogen atom ([H])	5.205
C-C	CC(C)c1c[nH][c]n1 + [CH]1CC1	5.170
C-H	CC(C)c1c[nH]c(C2[CH]C2)n1 + hydrogen atom ([H])	4.769
C-C	isopropyl radical (C[CH]C) + [c]1c[nH]c(C2CC2)n1	4.662
C-H	[CH2]C(C)c1c[nH]c(C2CC2)n1 + hydrogen atom ([H])	4.419
C-H	CC(C)c1c[nH]c([C]2CC2)n1 + hydrogen atom ([H])	4.323
N-H	CC(C)C1=C[N]C(C2CC2)=N1 + hydrogen atom ([H])	3.849
C-H	C[C](C)c1c[nH]c(C2CC2)n1 + hydrogen atom ([H])	3.750
C-C	methyl radical ([CH3]) + C[CH]c1c[nH]c(C2CC2)n1	3.371

## CC(C)c1c[nH]c(CN)n1

bond	radicals formed	bond dissociation enthalpy (eV)
C-H	CC(C)c1[c][nH]c(CN)n1 + hydrogen atom ([H])	5.197
C-C	isopropyl radical (C[CH]C) + NCc1n[c]c[nH]1	4.655
C-C	CC(C)c1c[nH][c]n1 + [CH2]N	4.472
C-H	[CH2]C(C)c1c[nH]c(CN)n1 + hydrogen atom ([H])	4.419
N-H	CC(C)c1c[nH]c(C[NH])n1 + hydrogen atom ([H])	4.325
N-H	CC(C)C1=C[N]C(CN)=N1 + hydrogen atom ([H])	4.043
C-H	C[C](C)c1c[nH]c(CN)n1 + hydrogen atom ([H])	3.755
C-H	CC(C)c1c[nH]c([CH]N)n1 + hydrogen atom ([H])	3.542
C-C	methyl radical ([CH3]) + C[CH]c1c[nH]c(CN)n1	3.376
C-N	[CH2]c1nc(C(C)C)c[nH]1 + amino radical ([NH2])	3.243